Computed reaction enthalpies from bond strengths (gas phase, 298.15 K, bond dissociation enthalpies in kJ/mol, machine-learned potential, ±2 kJ/mol)

NC(=O)C1COC(S)C1 + ammonia (N) -> NS + NC(=O)C1CCOC1
Broken: S-C in NC(=O)C1COC(S)C1 297.7, N-H in ammonia (N) 448.6
Formed: S-N in NS 278.6, C-H in NC(=O)C1CCOC1 394.9
ΔH = 746.3 - 673.5 = 72.8 kJ/mol